Calculated bond strengths (gas phase, 298.15 K, machine-learned potential, ±2 kJ/mol)

C#CC1C=N1

bond	radicals formed	bond dissociation enthalpy (kJ/mol)
C-C	[C]#C + [CH]1C=N1	537
C-H	[C]#CC1C=N1 + [H]	550
C-H	C#C[C]1C=N1 + [H]	408
C-H	C#CC1[C]=N1 + [H]	407

N#Cc1ccc(CNC(=O)CN)cc1

bond	radicals formed	bond dissociation enthalpy (kJ/mol)
C-C	[C]#N + NCC(=O)NCc1cc[c]cc1	562
C-C	N#Cc1cc[c]cc1 + [CH2]NC(=O)CN	404
C-N	[CH2]c1ccc(C#N)cc1 + [NH]C(=O)CN	354
C-N	N#Cc1ccc(C[NH])cc1 + NC[C]=O	410
C-C	N#Cc1ccc(CN[C]=O)cc1 + [CH2]N	350
C-N	[CH2]C(=O)NCc1ccc(C#N)cc1 + [NH2]	354
C-H	N#Cc1[c]cc(CNC(=O)CN)cc1 + [H]	478
C-H	N#Cc1c[c]c(CNC(=O)CN)cc1 + [H]	473
C-H	N#Cc1ccc([CH]NC(=O)CN)cc1 + [H]	337
N-H	N#Cc1ccc(C[N]C(=O)CN)cc1 + [H]	461
C-H	N#Cc1ccc(CNC(=O)[CH]N)cc1 + [H]	347
N-H	N#Cc1ccc(CNC(=O)C[NH])cc1 + [H]	418